Conformers of FC[C@@H]1N[C@H]1Cc1ccccc1, calculated (gas phase, atoms numbered as in the SMILES, hydrogens last, machine-learned potential, ±0.004 eV)

conformer: shape | relative energy (eV)
1: F1-C2-C3-N4 154°; N4-C5-C6-C7 40°; C5-C6-C7-C8 90° | 0.000
2: F1-C2-C3-N4 39°; N4-C5-C6-C7 -83°; C5-C6-C7-C8 72° | 0.029
3: F1-C2-C3-N4 40°; N4-C5-C6-C7 151°; C5-C6-C7-C8 83° | 0.041
4: F1-C2-C3-N4 41°; N4-C5-C6-C7 46°; C5-C6-C7-C8 99° | 0.045
5: F1-C2-C3-N4 159°; N4-C5-C6-C7 166°; C5-C6-C7-C8 104° | 0.053